Relaxed molecules, calculated positions (Å). Atoms in the order of the SMILES, hydrogens last

C#CCC(=N)c1ccc(Cl)cc1

20
C#CCC(=N)c1ccc(Cl)cc1
C -0.737 2.987 -1.355
C 0.238 2.279 -1.380
C 1.418 1.417 -1.387
C 1.540 0.566 -0.139
N 2.645 0.628 0.494
C 0.388 -0.293 0.244
C 0.178 -0.637 1.580
C -0.868 -1.468 1.950
C -1.717 -1.964 0.967
Cl -3.017 -3.010 1.417
C -1.541 -1.625 -0.367
C -0.496 -0.782 -0.718
H -1.589 3.619 -1.332
H 1.386 0.768 -2.265
H 2.325 2.013 -1.456
H 2.644 -0.015 1.285
H 0.825 -0.232 2.348
H -1.034 -1.725 2.985
H -2.216 -2.013 -1.115
H -0.371 -0.513 -1.758

O=C(O)Cc1cc(O)on1

15
O=C(O)Cc1cc(O)on1
O -1.672 -0.919 1.326
C -2.019 -0.608 0.220
O -3.284 -0.753 -0.222
C -1.142 -0.043 -0.868
C 0.217 0.341 -0.401
C 1.177 -0.433 0.299
C 2.219 0.425 0.407
O 3.416 0.283 0.971
O 1.951 1.602 -0.161
N 0.646 1.547 -0.686
H -3.785 -1.136 0.509
H -1.078 -0.803 -1.650
H -1.636 0.820 -1.310
H 1.091 -1.428 0.690
H 3.900 1.109 0.875

N#CC/N=C/[N+](=O)[O-]

11
N#CC/N=C/[N+](=O)[O-]
N 0.100 -3.079 1.481
C 0.214 -1.933 1.384
C 0.398 -0.485 1.264
N -0.491 0.045 0.240
C 0.054 0.673 -0.691
N -0.795 1.253 -1.759
O -0.160 1.815 -2.644
O -1.999 1.139 -1.688
H 1.455 -0.280 1.075
H 0.120 -0.026 2.213
H 1.105 0.878 -0.875

N#Cc1ccc(/C=C\CCCO)cc1

27
N#Cc1ccc(/C=C\CCCO)cc1
N 3.962 3.556 2.571
C 3.234 2.702 2.280
C 2.336 1.646 1.917
C 2.400 0.416 2.575
C 1.525 -0.596 2.219
C 0.583 -0.417 1.199
C -0.318 -1.536 0.876
C -0.769 -1.925 -0.325
C -0.463 -1.361 -1.678
C -1.728 -1.009 -2.463
C -2.548 0.099 -1.842
O -1.761 1.289 -1.853
C 0.516 0.829 0.564
C 1.386 1.849 0.916
H 3.130 0.265 3.358
H 1.574 -1.546 2.733
H -0.603 -2.144 1.729
H -1.413 -2.799 -0.334
H 0.077 -2.128 -2.242
H 0.194 -0.498 -1.615
H -2.362 -1.895 -2.546
H -1.455 -0.711 -3.477
H -2.822 -0.165 -0.815
H -3.464 0.245 -2.416
H -2.309 2.015 -1.551
H -0.231 1.011 -0.197
H 1.327 2.808 0.421